Distorted molecules, calculated positions (Å), relaxed positions (Å), forces (eV/Å, ±0.009) and work on the way back, half of force times distance (eV). Atoms in the order of the SMILES, hydrogens last

## C=C(CO/C=C\c1ccc(C)cc1)SC

atom x y z x0 y0 z0 Fx Fy Fz work
C1 0.765 4.048 -2.470 0.757 4.086 -2.482 2.661 4.617 -8.518 0.128
C2 0.113 3.455 -1.638 0.070 3.416 -1.552 -5.275 -5.213 8.440 0.578
C3 0.537 3.267 -0.161 0.593 3.285 -0.149 3.770 0.656 -1.288 0.104
O4 0.682 1.907 0.242 0.687 1.933 0.294 -0.692 0.470 0.552 0.019
C5 1.710 1.194 -0.289 1.658 1.211 -0.322 -1.018 3.828 -0.879 0.074
C6 1.749 -0.082 -0.264 1.752 -0.123 -0.242 0.361 -4.880 0.438 0.105
C7 0.841 -1.055 0.397 0.871 -1.065 0.445 1.848 1.148 -0.636 0.007
C8 -0.058 -0.718 1.330 -0.120 -0.688 1.359 -2.942 0.861 1.659 0.128
C9 -0.928 -1.650 1.891 -0.933 -1.644 1.957 -0.003 -0.767 1.233 0.038
C10 -0.783 -3.008 1.710 -0.795 -3.000 1.673 0.794 -0.910 -2.564 0.039
C11 -1.683 -4.047 2.304 -1.664 -4.030 2.337 3.192 -0.763 1.921 0.056
C12 0.203 -3.413 0.722 0.199 -3.379 0.769 -1.576 7.040 2.923 0.192
C13 1.000 -2.400 0.192 1.016 -2.432 0.171 1.485 -3.008 -2.547 0.087
S14 -1.527 2.864 -1.868 -1.567 2.847 -1.916 -0.539 -0.986 -0.651 0.035
C15 -1.326 0.999 -1.828 -1.397 1.049 -1.807 -2.664 1.956 -0.443 0.139
H16 0.305 4.220 -3.521 0.364 4.221 -3.479 1.118 -0.304 1.788 0.070
H17 1.666 4.522 -2.229 1.717 4.528 -2.246 1.341 0.545 0.086 0.035
H18 -0.043 3.780 0.566 -0.092 3.762 0.550 -1.115 0.015 0.275 0.025
H19 1.569 3.789 -0.064 1.574 3.764 -0.075 -1.173 -0.831 -0.143 0.008
H20 2.358 1.770 -0.917 2.376 1.785 -0.897 0.609 0.252 -0.009 0.007
H21 2.590 -0.574 -0.747 2.588 -0.552 -0.778 -0.052 0.309 -0.063 0.004
H22 -0.287 0.279 1.640 -0.250 0.354 1.607 0.424 0.640 -0.209 0.035
H23 -1.668 -1.369 2.636 -1.693 -1.325 2.659 0.073 0.430 -0.203 0.006
H24 -1.049 -4.643 3.093 -1.103 -4.588 3.088 -1.187 0.982 -1.241 0.062
H25 -2.478 -3.613 2.825 -2.513 -3.563 2.834 -1.368 0.532 0.668 0.040
H26 -1.990 -4.775 1.606 -2.045 -4.749 1.613 -0.554 -0.634 -0.893 0.004
H27 0.364 -4.351 0.566 0.332 -4.426 0.530 1.023 -5.519 -1.215 0.212
H28 1.792 -2.743 -0.560 1.779 -2.750 -0.529 -1.070 0.604 1.101 0.022
H29 -1.188 0.684 -0.843 -1.227 0.717 -0.790 0.476 -0.557 1.353 0.017
H30 -2.325 0.662 -2.177 -2.342 0.650 -2.170 0.701 0.089 0.116 -0.006
H31 -0.586 0.726 -2.501 -0.593 0.708 -2.455 1.352 -0.604 -1.052 -0.023

Sum of the work: 2.248 eV. Energy above the relaxed shape: 2.170 eV

## FC(F)(F)[C@@H]1C=CCC[C@@H]1[C@H]1CO1

atom x y z x0 y0 z0 Fx Fy Fz work
F1 -2.404 1.128 -1.934 -2.436 1.138 -1.972 -1.924 -0.458 -1.521 0.057
C2 -1.358 1.248 -1.195 -1.347 1.265 -1.200 0.982 0.927 0.996 0.011
F3 -0.577 2.152 -1.776 -0.558 2.164 -1.798 0.509 0.527 -0.327 0.012
F4 -1.777 1.797 -0.046 -1.750 1.809 -0.043 0.015 0.122 0.590 0.002
C5 -0.649 -0.037 -0.999 -0.655 -0.075 -1.020 0.258 -2.129 -1.422 0.055
C6 -1.632 -1.109 -0.617 -1.663 -1.120 -0.616 -1.585 -0.372 -1.038 0.026
C7 -1.690 -1.722 0.552 -1.660 -1.718 0.576 1.322 0.387 1.461 0.038
C8 -0.678 -1.383 1.661 -0.683 -1.417 1.670 -0.038 -1.550 -0.978 0.022
C9 0.131 -0.127 1.390 0.107 -0.141 1.404 -1.285 0.680 1.788 0.023
C10 0.525 -0.055 -0.030 0.546 -0.074 -0.058 0.458 -0.495 -1.832 0.035
C11 1.472 1.029 -0.298 1.512 1.057 -0.279 1.142 3.387 0.381 0.074
C12 2.914 0.795 -0.286 2.952 0.808 -0.266 1.317 0.653 0.659 0.036
O13 2.265 1.074 -1.527 2.253 1.020 -1.497 -0.677 -0.987 0.618 0.040
H14 -0.274 -0.334 -2.052 -0.283 -0.310 -2.021 -0.365 0.691 1.554 0.034
H15 -2.416 -1.399 -1.341 -2.411 -1.388 -1.349 0.697 0.399 0.198 0.003
H16 -2.420 -2.495 0.782 -2.403 -2.483 0.773 0.096 0.175 -0.230 0.003
H17 -1.212 -1.359 2.584 -1.213 -1.342 2.622 -0.318 0.363 0.789 0.018
H18 -0.014 -2.268 1.766 0.001 -2.266 1.774 -0.142 0.424 -0.127 -0.001
H19 1.004 -0.090 2.071 0.990 -0.107 2.044 -0.391 0.083 -0.433 0.008
H20 -0.548 0.735 1.630 -0.502 0.730 1.646 0.847 -0.536 -0.102 0.020
H21 1.071 -0.959 -0.300 1.088 -0.997 -0.288 -0.017 -0.345 0.080 0.007
H22 1.150 2.092 0.002 1.170 2.048 -0.003 0.377 -1.751 -0.398 0.043
H23 3.321 -0.217 -0.076 3.308 -0.203 -0.113 -0.483 0.581 -0.558 0.018
H24 3.620 1.609 0.020 3.633 1.602 0.013 -0.797 -0.776 -0.147 -0.002

Sum of the work: 0.581 eV. Energy above the relaxed shape: 0.584 eV